Isomers (calculated, isolated molecules, 298.15 K):

**C7H11ClO3S (±0.9 kJ/mol)**

| isomer | relative enthalpy (kJ/mol) |
| --- | --- |
| CS(=O)(=O)[C@@H]1CC[C@@H](CCl)C1=O | 2 |
| CS(=O)(=O)[C@@H]1CC[C@H](CCl)C1=O | 0 |

**C5H12N2O2 (±1.7 kJ/mol)**

| isomer | relative enthalpy (kJ/mol) |
| --- | --- |
| CCO[C@@H]1C[C@H](NO)N1 | 322 |
| ON[C@@H]1CCN[C@H](O)C1 | 216 |
| CNC1(NC)COCO1 | 165 |
| CCNC(=O)NCOC | 44 |
| NCC(=O)C[C@@H](O)CN | 85 |
| NCCC(=O)C[C@@H](N)O | 65 |
| COCNC(=O)[C@@H](C)N | 63 |
| CC(=O)ONCN(C)C | 227 |
| NCCNC(=O)CCO | 36 |
| CO[C@@H]1C[C@H](NN)CO1 | 229 |
| NCC[C@@H](O)CC(N)=O | 0 |
| COCC/C(CN)=N\O | 275 |

**C7H6O4 (±2 kJ/mol)**

| isomer | relative enthalpy (kJ/mol) |
| --- | --- |
| CC(=O)Oc1ccoc1C=O | 6 |
| COC(=O)c1cc(C=O)co1 | 0 |

**C14H19NO (±3 kJ/mol)**

| isomer | relative enthalpy (kJ/mol) |
| --- | --- |
| CC(=O)[C@@H]1CCC[C@@H](Cc2ccccn2)C1 | 0 |
| Cc1ccc(CC(=O)N(C)CC2CC2)cc1 | 85 |
| C/C(=C\c1ccncc1)[C@@H]1CCC[C@H](O)C1 | 65 |
| C=Cc1cccc(C(=O)NCC(C)(C)C)c1 | 8 |
| CN(/C=C/C1CCC1)COc1ccccc1 | 222 |
| NC[C@@H]1C[C@H](Cc2ccccc2)CCC1=O | 7 |

**C5H3ClN4O4 (±1 kJ/mol)**

| isomer | relative enthalpy (kJ/mol) |
| --- | --- |
| O=CO/N=C\NC(=O)c1noc(Cl)n1 | 0 |
| O=CO/N=C/NC(=O)c1noc(Cl)n1 | 10 |

**C4H7NO3 (±0.8 kJ/mol)**

| isomer | relative enthalpy (kJ/mol) |
| --- | --- |
| NC(=O)/C=C/COO | 0 |
| NC(=O)/C=C\COO | 1 |